Enthalpies of homolysis, calculated (gas phase, 298.15 K, some bonds left out, from a machine-learned potential, ±1.9 kJ/mol):

OCCc1ccno1:

{"bond": "C-H", "radicals_formed": "OCCc1[c]cno1 + [H] (hydrogen atom)", "enthalpy_of_homolysis_kj_per_mol": 509}
{"bond": "C-H", "radicals_formed": "OCCc1c[c]no1 + [H] (hydrogen atom)", "enthalpy_of_homolysis_kj_per_mol": 489}
{"bond": "C-C", "radicals_formed": "[CH2]CO + [c]1ccno1", "enthalpy_of_homolysis_kj_per_mol": 471}
{"bond": "O-H", "radicals_formed": "[O]CCc1ccno1 + [H] (hydrogen atom)", "enthalpy_of_homolysis_kj_per_mol": 444}
{"bond": "C-O", "radicals_formed": "[OH] (hydroxyl radical) + [CH2]Cc1ccno1", "enthalpy_of_homolysis_kj_per_mol": 400}
{"bond": "C-H", "radicals_formed": "O[CH]Cc1ccno1 + [H] (hydrogen atom)", "enthalpy_of_homolysis_kj_per_mol": 398}
{"bond": "C-H", "radicals_formed": "OC[CH]c1ccno1 + [H] (hydrogen atom)", "enthalpy_of_homolysis_kj_per_mol": 373}
{"bond": "C-C", "radicals_formed": "[CH2]O + [CH2]c1ccno1", "enthalpy_of_homolysis_kj_per_mol": 314}

NC(CC(=O)O)C(=O)NCC(F)F:

{"bond": "C-F", "radicals_formed": "NC(CC(=O)O)C(=O)NC[CH]F + [F] (fluorine atom)", "enthalpy_of_homolysis_kj_per_mol": 508}
{"bond": "N-H", "radicals_formed": "NC(CC(=O)O)C(=O)[N]CC(F)F + [H] (hydrogen atom)", "enthalpy_of_homolysis_kj_per_mol": 459}
{"bond": "O-H", "radicals_formed": "NC(CC([O])=O)C(=O)NCC(F)F + [H] (hydrogen atom)", "enthalpy_of_homolysis_kj_per_mol": 457}
{"bond": "C-O", "radicals_formed": "NC(C[C]=O)C(=O)NCC(F)F + [OH] (hydroxyl radical)", "enthalpy_of_homolysis_kj_per_mol": 454}
{"bond": "C-H", "radicals_formed": "NC(CC(=O)O)C(=O)NC[C](F)F + [H] (hydrogen atom)", "enthalpy_of_homolysis_kj_per_mol": 424}
{"bond": "N-H", "radicals_formed": "[NH]C(CC(=O)O)C(=O)NCC(F)F + [H] (hydrogen atom)", "enthalpy_of_homolysis_kj_per_mol": 421}
{"bond": "C-N", "radicals_formed": "[NH]C(=O)C(N)CC(=O)O + [CH2]C(F)F", "enthalpy_of_homolysis_kj_per_mol": 417}
{"bond": "C-N", "radicals_formed": "NC([C]=O)CC(=O)O + [NH]CC(F)F", "enthalpy_of_homolysis_kj_per_mol": 413}
{"bond": "C-H", "radicals_formed": "NC([CH]C(=O)O)C(=O)NCC(F)F + [H] (hydrogen atom)", "enthalpy_of_homolysis_kj_per_mol": 398}
{"bond": "C-H", "radicals_formed": "NC(CC(=O)O)C(=O)N[CH]C(F)F + [H] (hydrogen atom)", "enthalpy_of_homolysis_kj_per_mol": 390}
{"bond": "C-C", "radicals_formed": "[CH2]C(N)C(=O)NCC(F)F + O=[C]O", "enthalpy_of_homolysis_kj_per_mol": 389}
{"bond": "C-C", "radicals_formed": "[CH2]NC(=O)C(N)CC(=O)O + F[CH]F", "enthalpy_of_homolysis_kj_per_mol": 363}
{"bond": "C-H", "radicals_formed": "N[C](CC(=O)O)C(=O)NCC(F)F + [H] (hydrogen atom)", "enthalpy_of_homolysis_kj_per_mol": 362}
{"bond": "C-N", "radicals_formed": "[NH2] (amino radical) + O=C(O)C[CH]C(=O)NCC(F)F", "enthalpy_of_homolysis_kj_per_mol": 346}
{"bond": "C-C", "radicals_formed": "N[CH]CC(=O)O + O=[C]NCC(F)F", "enthalpy_of_homolysis_kj_per_mol": 346}
{"bond": "C-C", "radicals_formed": "N[CH]C(=O)NCC(F)F + [CH2]C(=O)O", "enthalpy_of_homolysis_kj_per_mol": 308}

COP(=O)(C=CCO)OC:

{"bond": "O-P", "radicals_formed": "C[O] (methoxy radical) + CO[P](=O)C=CCO", "enthalpy_of_homolysis_kj_per_mol": 461}
{"bond": "O-H", "radicals_formed": "COP(=O)(C=CC[O])OC + [H] (hydrogen atom)", "enthalpy_of_homolysis_kj_per_mol": 448}
{"bond": "C-H", "radicals_formed": "COP(=O)([C]=CCO)OC + [H] (hydrogen atom)", "enthalpy_of_homolysis_kj_per_mol": 446}
{"bond": "C-H", "radicals_formed": "COP(=O)(C=[C]CO)OC + [H] (hydrogen atom)", "enthalpy_of_homolysis_kj_per_mol": 440}
{"bond": "C-P", "radicals_formed": "CO[P](=O)OC + [CH]=CCO", "enthalpy_of_homolysis_kj_per_mol": 438}
{"bond": "C-H", "radicals_formed": "[CH2]OP(=O)(C=CCO)OC + [H] (hydrogen atom)", "enthalpy_of_homolysis_kj_per_mol": 425}
{"bond": "C-C", "radicals_formed": "[CH]=CP(=O)(OC)OC + [CH2]O", "enthalpy_of_homolysis_kj_per_mol": 417}
{"bond": "C-O", "radicals_formed": "[CH3] (methyl radical) + COP([O])(=O)C=CCO", "enthalpy_of_homolysis_kj_per_mol": 386}
{"bond": "C-O", "radicals_formed": "[CH2]C=CP(=O)(OC)OC + [OH] (hydroxyl radical)", "enthalpy_of_homolysis_kj_per_mol": 339}
{"bond": "C-H", "radicals_formed": "COP(=O)(C=C[CH]O)OC + [H] (hydrogen atom)", "enthalpy_of_homolysis_kj_per_mol": 304}

NCC1=CCC1:

{"bond": "C-H", "radicals_formed": "NCC1=[C]CC1 + [H] (hydrogen atom)", "enthalpy_of_homolysis_kj_per_mol": 466}
{"bond": "N-H", "radicals_formed": "[NH]CC1=CCC1 + [H] (hydrogen atom)", "enthalpy_of_homolysis_kj_per_mol": 419}
{"bond": "C-C", "radicals_formed": "[CH2]N + [C]1=CCC1", "enthalpy_of_homolysis_kj_per_mol": 401}
{"bond": "C-H", "radicals_formed": "NCC1=CC[CH]1 + [H] (hydrogen atom)", "enthalpy_of_homolysis_kj_per_mol": 384}
{"bond": "C-H", "radicals_formed": "NCC1=C[CH]C1 + [H] (hydrogen atom)", "enthalpy_of_homolysis_kj_per_mol": 381}
{"bond": "C-H", "radicals_formed": "N[CH]C1=CCC1 + [H] (hydrogen atom)", "enthalpy_of_homolysis_kj_per_mol": 325}
{"bond": "C-N", "radicals_formed": "[NH2] (amino radical) + [CH2]C1=CCC1", "enthalpy_of_homolysis_kj_per_mol": 293}

CSc1cscc1S:

{"bond": "C-H", "radicals_formed": "CSc1[c]scc1S + [H] (hydrogen atom)", "enthalpy_of_homolysis_kj_per_mol": 495}
{"bond": "C-H", "radicals_formed": "CSc1cs[c]c1S + [H] (hydrogen atom)", "enthalpy_of_homolysis_kj_per_mol": 494}
{"bond": "C-H", "radicals_formed": "[CH2]Sc1cscc1S + [H] (hydrogen atom)", "enthalpy_of_homolysis_kj_per_mol": 400}
{"bond": "C-S", "radicals_formed": "CSc1[c]csc1 + [SH] (sulfanyl radical)", "enthalpy_of_homolysis_kj_per_mol": 387}
{"bond": "C-S", "radicals_formed": "C[S] + Sc1[c]csc1", "enthalpy_of_homolysis_kj_per_mol": 382}
{"bond": "S-H", "radicals_formed": "CSc1cscc1[S] + [H] (hydrogen atom)", "enthalpy_of_homolysis_kj_per_mol": 336}
{"bond": "C-S", "radicals_formed": "[CH3] (methyl radical) + [S]c1cscc1S", "enthalpy_of_homolysis_kj_per_mol": 271}

NC(=O)C1COCO1:

{"bond": "N-H", "radicals_formed": "[NH]C(=O)C1COCO1 + [H] (hydrogen atom)", "enthalpy_of_homolysis_kj_per_mol": 488}
{"bond": "C-N", "radicals_formed": "[NH2] (amino radical) + O=[C]C1COCO1", "enthalpy_of_homolysis_kj_per_mol": 430}
{"bond": "C-H", "radicals_formed": "NC(=O)C1[CH]OCO1 + [H] (hydrogen atom)", "enthalpy_of_homolysis_kj_per_mol": 406}
{"bond": "C-H", "radicals_formed": "NC(=O)C1CO[CH]O1 + [H] (hydrogen atom)", "enthalpy_of_homolysis_kj_per_mol": 395}
{"bond": "C-H", "radicals_formed": "NC(=O)[C]1COCO1 + [H] (hydrogen atom)", "enthalpy_of_homolysis_kj_per_mol": 371}
{"bond": "C-C", "radicals_formed": "N[C]=O + [CH]1COCO1", "enthalpy_of_homolysis_kj_per_mol": 357}

COC(=O)c1nc2ccc([N+](=O)[O-])cc2[nH]1:

{"bond": "C-H", "radicals_formed": "COC(=O)c1nc2ccc([N+](=O)[O-])[c]c2[nH]1 + [H] (hydrogen atom)", "enthalpy_of_homolysis_kj_per_mol": 487}
{"bond": "C-H", "radicals_formed": "COC(=O)c1nc2c[c]c([N+](=O)[O-])cc2[nH]1 + [H] (hydrogen atom)", "enthalpy_of_homolysis_kj_per_mol": 484}
{"bond": "C-H", "radicals_formed": "COC(=O)c1nc2[c]cc([N+](=O)[O-])cc2[nH]1 + [H] (hydrogen atom)", "enthalpy_of_homolysis_kj_per_mol": 484}
{"bond": "C-C", "radicals_formed": "CO[C]=O + O=[N+]([O-])c1ccc2n[c][nH]c2c1", "enthalpy_of_homolysis_kj_per_mol": 461}
{"bond": "N-H", "radicals_formed": "COC(=O)C1=Nc2ccc([N+](=O)[O-])cc2[N]1 + [H] (hydrogen atom)", "enthalpy_of_homolysis_kj_per_mol": 451}
{"bond": "C-O", "radicals_formed": "C[O] (methoxy radical) + O=[C]c1nc2ccc([N+](=O)[O-])cc2[nH]1", "enthalpy_of_homolysis_kj_per_mol": 431}
{"bond": "C-H", "radicals_formed": "[CH2]OC(=O)c1nc2ccc([N+](=O)[O-])cc2[nH]1 + [H] (hydrogen atom)", "enthalpy_of_homolysis_kj_per_mol": 417}
{"bond": "C-O", "radicals_formed": "[CH3] (methyl radical) + [O]C(=O)c1nc2ccc([N+](=O)[O-])cc2[nH]1", "enthalpy_of_homolysis_kj_per_mol": 383}
{"bond": "C-N", "radicals_formed": "COC(=O)c1nc2cc[c]cc2[nH]1 + O=[N+][O-]", "enthalpy_of_homolysis_kj_per_mol": 309}

NC(O)CCl:

{"bond": "O-H", "radicals_formed": "NC([O])CCl + [H] (hydrogen atom)", "enthalpy_of_homolysis_kj_per_mol": 453}
{"bond": "N-H", "radicals_formed": "[NH]C(O)CCl + [H] (hydrogen atom)", "enthalpy_of_homolysis_kj_per_mol": 430}
{"bond": "C-H", "radicals_formed": "NC(O)[CH]Cl + [H] (hydrogen atom)", "enthalpy_of_homolysis_kj_per_mol": 419}
{"bond": "C-O", "radicals_formed": "N[CH]CCl + [OH] (hydroxyl radical)", "enthalpy_of_homolysis_kj_per_mol": 385}
{"bond": "C-N", "radicals_formed": "[NH2] (amino radical) + O[CH]CCl", "enthalpy_of_homolysis_kj_per_mol": 368}
{"bond": "C-C", "radicals_formed": "N[CH]O + [CH2]Cl", "enthalpy_of_homolysis_kj_per_mol": 364}
{"bond": "C-Cl", "radicals_formed": "[CH2]C(N)O + [Cl] (chlorine atom)", "enthalpy_of_homolysis_kj_per_mol": 363}